Computed binding of pairs of molecules (isolated molecules, best geometry found, against the relaxed molecules far apart, machine-learned potential, ±0.004 eV)

pair: energy gained on contact (eV)
N[C@@H](O)CCCl with COC=O: 0.201
CC=C=CO with c1cc[nH]c1: 0.254
C[S@@](=O)[C@@H]1C=N1 with FC(F)F: 0.298
O=C(CF)NO with C#N: 0.230

22
N[C@@H](O)CCCl and COC=O, energy gained on contact 0.201 eV
N -0.7225 -1.6047 -0.2168
C 0.4719 -1.0169 -0.7329
O 1.1710 -0.3323 0.3154
C 1.3395 -2.0902 -1.3783
C 2.4155 -1.5825 -2.3136
Cl 3.7454 -0.7082 -1.4728
H -0.4911 -2.2380 0.5384
H -1.3284 -0.8841 0.1599
H 0.1753 -0.2861 -1.4931
H 2.0608 -0.1253 0.0101
H 1.7769 -2.7166 -0.5985
H 0.6769 -2.7167 -1.9780
H 2.8980 -2.4020 -2.8360
H 2.0136 -0.8821 -3.0409
C -2.6379 3.1959 2.2277
O -1.2981 2.6895 2.1566
C -1.1726 1.5479 1.4829
O -2.0845 0.9578 0.9592
H -3.0128 3.4054 1.2295
H -3.2887 2.4699 2.7069
H -2.5753 4.1043 2.8142
H -0.1330 1.2150 1.4603

21
CC=C=CO and c1cc[nH]c1, energy gained on contact 0.254 eV
C -2.5828 -1.1587 -1.0919
C -2.2080 0.2880 -1.2429
C -1.7490 1.0409 -0.2739
C -1.3063 1.7961 0.7024
O -0.0015 1.9733 1.0667
H -1.9635 -1.7849 -1.7364
H -3.6200 -1.3208 -1.3860
H -2.4594 -1.4854 -0.0620
H -2.3235 0.7201 -2.2331
H -1.9788 2.3708 1.3229
H 0.5599 1.4188 0.5077
C 2.6873 0.3637 -0.1414
C 1.6011 -0.3710 -0.6953
C 1.0484 -1.1121 0.3221
N 1.7623 -0.8551 1.4595
C 2.7565 0.0453 1.1938
H 3.3410 1.0425 -0.6600
H 1.2614 -0.3555 -1.7158
H 0.2081 -1.7822 0.3295
H 1.5469 -1.2204 2.3672
H 3.4200 0.3868 1.9669

16
C[S@@](=O)[C@@H]1C=N1 and FC(F)F, energy gained on contact 0.298 eV
C 0.9314 2.5739 0.3047
S -0.1738 1.1754 0.4847
O -0.9481 1.0885 -0.7836
C 1.1043 -0.0705 0.3753
C 1.0345 -1.2547 1.1923
N 1.8397 -0.4235 1.6796
H 1.6287 2.5774 1.1405
H 0.3202 3.4723 0.3112
H 1.4533 2.4790 -0.6458
H 1.6782 -0.0339 -0.5455
H 0.6358 -2.2382 1.3747
F -0.7952 -2.3735 -1.4680
C -1.9129 -1.8037 -1.0077
F -2.9455 -2.5463 -1.3971
F -1.8591 -1.8444 0.3313
H -1.9917 -0.7777 -1.3466